# Geometry, calculated (isolated molecules, Å, at the energy minimum)

## C[C@H](C/N=N/[C@]12CCCCCC[C@@H]1NCS2)c1nsc([N+](=O)[O-])n1, C14H22N6O2S2

Rotational constants (GHz): 0.299, 0.182, 0.143

46
C[C@H](C/N=N/[C@]12CCCCCC[C@@H]1NCS2)c1nsc([N+](=O)[O-])n1 C14H22N6O2S2
H 1.2139 -2.7103 1.0311
H -3.3443 1.0249 1.0696
H -2.7201 -1.0349 0.2403
N 2.5001 0.9252 2.3722
S 1.3261 1.8587 3.0376
H -2.3785 -1.4629 -4.0320
N 0.7343 -0.5542 2.5680
C -1.8414 -2.0640 -3.3018
H -1.1708 -0.3184 0.5605
C 0.2477 0.5452 3.0416
C -1.8537 2.3238 0.2765
H 3.9752 -0.1987 0.1943
C -0.1668 -0.6222 -1.8397
H 2.7022 -2.8820 0.0687
H -0.5751 3.6141 -0.8332
H -3.4747 1.2606 -0.6569
H 4.7447 -0.3267 1.7749
C -2.7565 1.0996 0.1523
H 1.2722 2.3614 -0.8792
C 4.1726 -0.8703 1.0272
H 0.4834 1.1718 0.1062
C -0.8732 2.5655 -0.8708
H 1.6081 0.4988 -2.1692
H -1.3901 2.4423 -1.8264
N -2.3118 -1.7727 -1.9770
C 2.8665 -1.3954 1.6052
H -1.9486 -3.1176 -3.5409
C 0.4054 1.7005 -0.8462
H -2.0788 0.2633 -2.1937
H -1.2830 2.2649 1.2086
C 2.0448 -2.1726 0.5746
S -0.0515 -1.5917 -3.3802
N -1.1242 0.6858 3.5181
N 0.3881 -1.5151 -0.7921
H 4.7718 -1.7043 0.6654
C 0.5528 0.7109 -2.0061
H 3.0845 -2.0909 2.4211
H 0.1758 1.1686 -2.9221
N 1.5456 -1.2455 -0.4449
H -1.9994 -2.5036 -1.3455
C -2.0505 -0.2362 -0.0791
C -1.6877 -0.5261 -1.5452
H -2.4971 3.1997 0.3817
C 2.0308 -0.2954 2.1946
O -1.4020 1.7953 3.9614
O -1.8667 -0.2690 3.4302

## OCCSc1[nH]nnc1N/C=C(\S)C1CCCCC1, C12H20N4OS2

Rotational constants (GHz): 0.606, 0.142, 0.125

39
OCCSc1[nH]nnc1N/C=C(\S)C1CCCCC1 C12H20N4OS2
C 0.7047 -1.1996 4.4292
H 0.5167 -2.7471 0.8235
C 0.7650 -3.2067 2.9253
C 0.5309 -0.8947 1.9249
S -0.6126 3.2597 -3.8199
H 2.2421 3.1207 -4.7183
H -3.0871 0.5244 -4.4519
H 0.3696 -0.8142 5.3933
H -1.9518 2.3632 -5.5537
N 2.4969 1.5534 -2.0892
H -3.2215 1.9746 -3.4351
C 0.8359 2.5112 -3.2377
N 2.0466 2.6409 -3.8566
H 0.4066 0.6789 3.3934
S -1.8029 -0.0505 0.5826
C 1.1641 1.8016 -2.0944
C 0.1083 -0.3672 3.2985
H -0.9837 -0.3982 3.3631
C -2.5267 1.2298 -3.8312
C 0.1716 -2.3775 1.7910
H -2.4880 0.2181 -2.1402
H 1.7948 -1.1040 4.4117
H 1.8309 0.5728 0.0666
C 0.7562 0.6054 -0.0520
C 0.3311 -2.6703 4.2845
H 0.4708 -4.2516 2.8163
H 1.6217 -0.8076 1.8525
C -1.4794 1.9079 -4.6837
C -0.0351 -0.0722 0.7980
H -0.9184 -2.4756 1.8040
H -0.6482 1.3065 -1.3672
H 1.8571 -3.1766 2.8603
N 0.3197 1.3997 -1.0888
H -0.7537 -2.7755 4.3822
H -0.7375 1.1889 -5.0258
N 3.0278 2.0811 -3.1698
O -1.8579 0.5504 -2.7849
H -2.0461 1.1573 1.1137
H 0.7815 -3.2575 5.0862

## CC(=O)c1ccc(Br)[nH]1, C6H6BrNO

Rotational constants (GHz): 3.548, 0.504, 0.443

15
CC(=O)c1ccc(Br)[nH]1 C6H6BrNO
H -1.4757 0.5765 1.6626
C -0.1703 -1.4247 0.4668
C 0.5500 0.7454 -0.7910
H 1.2273 0.3540 -1.5302
H 0.3675 -2.2746 -1.4213
C -0.1284 0.0009 0.1575
H 0.5405 -3.3642 -0.0252
C 0.6683 -2.3455 -0.3763
N -0.8845 0.8686 0.9028
Br -1.5685 3.5720 1.2231
H 0.5285 2.9548 -1.1698
C -0.6947 2.1277 0.4449
H 1.7183 -2.0617 -0.3142
O -0.8704 -1.8299 1.3809
C 0.1921 2.1008 -0.6106

## CS[C@H]1CCC(=O)[C@@H](S)C1, C7H12OS2

Rotational constants (GHz): 1.589, 0.594, 0.456

22
CS[C@H]1CCC(=O)[C@@H](S)C1 C7H12OS2
C -2.1205 -0.5118 0.0711
H -0.9678 -0.7664 -1.6791
C 3.1849 0.9383 -0.3967
C -1.3016 0.0779 -1.0694
H 0.5265 1.1873 -1.2946
H -0.3534 0.0464 2.1652
H 3.3462 0.0327 -0.9783
C -0.0710 -0.7688 1.4939
H 4.1473 1.3160 -0.0607
H -0.3830 1.6052 0.1476
H 2.7075 1.6976 -1.0108
H -1.0524 -2.3204 0.3634
H 1.1168 -1.0230 -0.2781
C -1.3356 -1.4483 0.9591
S 2.2292 0.5793 1.0863
C 0.7679 -0.2003 0.3552
H -1.9845 -1.7790 1.7665
C -0.0620 0.7698 -0.4784
H -3.3726 1.0921 -1.3907
O -3.2795 -0.2380 0.2783
H 0.5138 -1.4800 2.0763
S -2.2561 1.1933 -2.1261

## FC(F)(F)COCOCc1cccs1, C8H9F3O2S

Rotational constants (GHz): 0.858, 0.456, 0.352

23
FC(F)(F)COCOCc1cccs1 C8H9F3O2S
C -1.2987 0.3388 -1.7901
H -1.8787 -0.5871 -1.7611
H 3.6494 0.4323 -1.7252
F 0.9181 -1.4138 2.1068
C -2.2536 0.5749 0.3663
F 1.4873 0.4047 3.1188
H 2.7822 -1.9088 -0.9083
O -1.3156 -0.1954 1.0667
H -1.5150 0.8550 -2.7236
C 0.1545 0.0050 -1.6938
H -3.0390 -0.1294 0.0877
H -0.6183 1.4705 2.0847
O -1.7348 1.2207 -0.7541
S 1.3548 1.1771 -2.0755
C 0.4485 -0.2768 2.6203
F -0.3512 -0.5959 3.6392
H -2.6485 1.3708 1.0008
C 2.1476 -1.0976 -1.2286
C 0.7282 -1.1565 -1.2564
C -0.2572 0.5660 1.5879
C 2.6242 0.1130 -1.6451
H 0.4667 0.8421 0.8191
H 0.1488 -2.0094 -0.9365